**Geometry and vibrations, computed (gas phase, Å, at the energy minimum)**

O=C(CCO)O/N=C/C(F)F, C5H7F2NO3:

18
O=C(CCO)O/N=C/C(F)F
O 0.6202 0.9807 -1.1448
C 0.7082 0.1107 -0.3304
C 1.9334 -0.7024 -0.0217
C 3.1429 -0.1777 -0.7771
O 2.9908 -0.3016 -2.1743
O -0.3242 -0.3029 0.4762
N -1.5187 0.3875 0.2175
C -2.4185 -0.0198 1.0161
C -3.7616 0.6162 0.8767
F -4.6852 -0.3418 0.6196
F -4.1037 1.1943 2.0542
H 1.7311 -1.7367 -0.3031
H 2.1000 -0.6869 1.0563
H 3.3317 0.8608 -0.4937
H 4.0169 -0.7654 -0.5061
H 2.2874 0.3032 -2.4269
H -2.2629 -0.7810 1.7737
H -3.7878 1.3631 0.0878

Harmonic vibrations (cm^-1): 24, 43, 65, 84, 117, 160, 225, 240, 251, 319, 414, 487, 500, 507, 546, 578, 624, 708, 885, 903, 952, 956, 991, 1078, 1108, 1110, 1124, 1139, 1180, 1222, 1264, 1312, 1381, 1393, 1404, 1424, 1435, 1456, 1514, 1701, 1838, 3034, 3059, 3107, 3116, 3137, 3158, 3811
Zero-point energy: 341 kJ/mol
Entropy at 298.15 K (vibrations below 60 cm^-1 counted as 60): 449.9 J/(mol K)
Rotational constants (GHz): 4.066, 0.336, 0.332

CCC[C@H]1C[C@H]([C@H](O)c2cccnc2)CN[C@H](NN)[C@@H]1C, C16H28N4O:

49
CCC[C@H]1C[C@H]([C@H](O)c2cccnc2)CN[C@H](NN)[C@@H]1C
C -4.4614 -0.9962 0.8890
C -3.0279 -1.3005 0.4764
C -2.0257 -0.7605 1.4884
C -0.5688 -1.1539 1.2255
C -0.0908 -0.7969 -0.1950
C -0.2243 0.6772 -0.5789
C -0.4272 0.8908 -2.0866
O -1.6955 0.3301 -2.4061
C 0.6685 0.3192 -2.9555
C 1.7143 1.1182 -3.4088
C 2.7160 0.5538 -4.1858
C 2.6308 -0.7975 -4.4954
N 1.6256 -1.5807 -4.0963
C 0.6731 -1.0216 -3.3469
C 0.9512 1.5481 -0.0992
N 1.5654 1.1896 1.1699
C 0.6573 0.8456 2.2592
N 1.1471 1.3133 3.5508
N 1.5492 2.6813 3.5382
C 0.3448 -0.6543 2.3588
C 1.6063 -1.5134 2.4562
H -5.1771 -1.3822 0.1646
H -4.6180 0.0802 0.9707
H -4.6924 -1.4380 1.8590
H -2.8926 -2.3821 0.3826
H -2.8358 -0.8734 -0.5086
H -2.1306 0.3270 1.5474
H -2.2933 -1.1347 2.4812
H -0.5372 -2.2487 1.2777
H 0.9444 -1.1239 -0.3301
H -0.6866 -1.3871 -0.8908
H -1.1449 1.0626 -0.1348
H -0.4524 1.9746 -2.2573
H -1.8325 0.4163 -3.3525
H 1.7387 2.1723 -3.1619
H 3.5409 1.1469 -4.5525
H 3.3939 -1.2728 -5.0978
H -0.1392 -1.6714 -3.0503
H 0.6125 2.5872 -0.0456
H 1.7500 1.5173 -0.8417
H 2.2416 0.4528 1.0329
H -0.2704 1.3956 2.0775
H 1.9698 0.7860 3.8107
H 0.7224 3.2360 3.7152
H 1.8892 2.9063 2.6052
H -0.2066 -0.7789 3.2946
H 2.2877 -1.1752 3.2367
H 1.3297 -2.5403 2.6926
H 2.1611 -1.5440 1.5171

Harmonic vibrations (cm^-1): 24, 39, 58, 70, 75, 85, 104, 125, 136, 153, 179, 201, 209, 223, 231, 244, 256, 277, 301, 304, 319, 341, 357, 373, 393, 409, 410, 439, 466, 531, 546, 563, 588, 621, 638, 642, 696, 732, 735, 766, 794, 815, 817, 841, 858, 880, 902, 911, 948, 954, 960, 978, 982, 1007, 1010, 1016, 1029, 1042, 1059, 1067, 1074, 1085, 1099, 1109, 1117, 1123, 1139, 1151, 1159, 1176, 1194, 1205, 1212, 1226, 1246, 1247, 1266, 1274, 1282, 1292, 1305, 1314, 1328, 1339, 1352, 1354, 1359, 1365, 1384, 1386, 1391, 1398, 1402, 1410, 1416, 1417, 1419, 1433, 1462, 1487, 1494, 1498, 1502, 1503, 1506, 1508, 1512, 1520, 1520, 1529, 1620, 1639, 1667, 2982, 2995, 3013, 3014, 3023, 3029, 3031, 3034, 3036, 3041, 3048, 3056, 3082, 3083, 3095, 3102, 3107, 3112, 3113, 3171, 3177, 3186, 3207, 3420, 3528, 3555, 3557, 3827
Zero-point energy: 1153 kJ/mol
Entropy at 298.15 K (vibrations below 60 cm^-1 counted as 60): 628.5 J/(mol K)
Rotational constants (GHz): 0.377, 0.210, 0.164

CCC[C@H]1C[C@H]([C@@H](O)c2cccnc2)CN[C@H](NN)[C@@H]1C, C16H28N4O:

49
CCC[C@H]1C[C@H]([C@@H](O)c2cccnc2)CN[C@H](NN)[C@@H]1C
C -1.2458 -4.3050 -0.3490
C -1.3332 -2.7858 -0.2996
C -0.0334 -2.1623 0.1973
C -0.0650 -0.6405 0.3991
C -0.5142 0.0494 -0.8950
C -0.1284 1.5232 -1.0782
C 1.3762 1.8423 -0.9370
O 1.8282 1.8378 0.4023
C 2.2218 0.9043 -1.7621
C 2.1717 0.9506 -3.1525
C 2.9172 0.0432 -3.8891
C 3.6965 -0.8836 -3.2054
N 3.7764 -0.9359 -1.8753
C 3.0524 -0.0508 -1.1804
C -0.9482 2.4693 -0.2111
N -0.8181 2.1735 1.2206
C -1.6304 1.0201 1.6341
N -2.2422 1.2445 2.9375
N -2.9982 2.4965 2.8885
C -0.8501 -0.2955 1.6869
C 0.1108 -0.3405 2.8748
H -1.0656 -4.7155 0.6450
H -2.1641 -4.7471 -0.7336
H -0.4246 -4.6242 -0.9912
H -1.5673 -2.4052 -1.2956
H -2.1640 -2.4913 0.3466
H 0.7634 -2.4014 -0.5136
H 0.2474 -2.6409 1.1407
H 0.9642 -0.3296 0.5741
H -0.0712 -0.5076 -1.7249
H -1.5976 -0.0381 -1.0240
H -0.3781 1.7760 -2.1147
H 1.5086 2.8519 -1.3522
H 1.0525 2.0203 0.9633
H 1.5589 1.6912 -3.6523
H 2.9026 0.0523 -4.9694
H 4.2872 -1.6108 -3.7475
H 3.1416 -0.0927 -0.1044
H -2.0007 2.4210 -0.5235
H -0.6031 3.4930 -0.3723
H -1.2196 2.9636 1.7166
H -2.4642 0.9026 0.9282
H -1.4892 1.4165 3.5950
H -3.9312 2.2241 2.5970
H -3.1134 2.7851 3.8535
H -1.6137 -1.0624 1.8419
H 0.7231 -1.2400 2.8258
H 0.7872 0.5154 2.8552
H -0.4132 -0.3609 3.8300

Harmonic vibrations (cm^-1): 27, 30, 39, 57, 65, 75, 100, 110, 120, 154, 163, 181, 218, 236, 246, 252, 274, 283, 292, 312, 324, 340, 363, 383, 407, 424, 439, 467, 485, 517, 570, 580, 623, 661, 678, 729, 743, 744, 763, 789, 822, 828, 843, 856, 876, 881, 920, 936, 948, 955, 972, 975, 994, 996, 1001, 1004, 1026, 1042, 1051, 1060, 1067, 1075, 1085, 1117, 1124, 1130, 1135, 1148, 1168, 1173, 1199, 1210, 1215, 1232, 1252, 1255, 1265, 1277, 1287, 1292, 1307, 1320, 1338, 1344, 1352, 1355, 1366, 1374, 1377, 1390, 1398, 1403, 1411, 1413, 1417, 1419, 1430, 1456, 1486, 1492, 1495, 1500, 1503, 1505, 1507, 1510, 1516, 1517, 1529, 1542, 1621, 1641, 1661, 2949, 2962, 2967, 3008, 3011, 3020, 3028, 3032, 3034, 3040, 3046, 3054, 3060, 3072, 3088, 3107, 3111, 3112, 3113, 3164, 3172, 3203, 3205, 3464, 3476, 3499, 3519, 3551
Zero-point energy: 1154 kJ/mol
Entropy at 298.15 K (vibrations below 60 cm^-1 counted as 60): 628.8 J/(mol K)
Rotational constants (GHz): 0.425, 0.219, 0.171

O=C(C/C=N/c1nnnc2c1CCN2)NC1CCC1, C12H16N6O:

35
O=C(C/C=N/c1nnnc2c1CCN2)NC1CCC1
O 0.0939 4.1067 -1.1796
C 0.0352 2.9732 -0.7416
C -0.9613 2.6255 0.3710
C -0.6385 1.3444 1.0507
N -1.3180 0.2872 0.8238
C -0.7948 -0.9076 1.3258
N 0.5336 -1.1273 1.1175
N 1.0976 -2.2416 1.5034
N 0.4190 -3.2174 2.1100
C -0.8787 -3.0137 2.3035
C -1.5667 -1.8634 1.9201
C -3.0062 -1.9998 2.3160
C -3.1059 -3.5139 2.6107
N -1.7202 -3.8973 2.9156
N 0.8005 1.9470 -1.1872
C 1.7769 2.0909 -2.2328
C 3.1954 1.5399 -1.9894
C 3.2251 1.1355 -3.4806
C 1.6804 1.1782 -3.4721
H -0.9378 3.4638 1.0651
H -1.9506 2.5676 -0.0798
H 0.2517 1.3131 1.6831
H -3.2036 -1.4158 3.2161
H -3.6969 -1.6728 1.5431
H -3.7589 -3.7321 3.4508
H -3.4703 -4.0495 1.7308
H -1.4541 -4.8670 2.9401
H 0.6857 1.0319 -0.7804
H 1.7954 3.1408 -2.5131
H 3.1538 0.6577 -1.3493
H 3.9509 2.2254 -1.6134
H 3.7019 0.1942 -3.7374
H 3.6397 1.9292 -4.0992
H 1.1582 1.5596 -4.3461
H 1.2677 0.2074 -3.1954

Harmonic vibrations (cm^-1): 14, 18, 21, 36, 69, 81, 109, 121, 150, 190, 216, 249, 277, 277, 299, 352, 376, 417, 483, 509, 516, 538, 540, 556, 584, 627, 650, 673, 690, 726, 753, 793, 804, 819, 870, 900, 918, 929, 932, 947, 954, 958, 990, 1009, 1024, 1061, 1064, 1075, 1089, 1120, 1144, 1155, 1185, 1201, 1204, 1225, 1240, 1246, 1250, 1256, 1264, 1274, 1285, 1301, 1302, 1308, 1316, 1349, 1380, 1383, 1407, 1464, 1483, 1485, 1493, 1516, 1519, 1545, 1577, 1593, 1666, 1696, 1748, 3030, 3056, 3058, 3060, 3067, 3076, 3077, 3116, 3122, 3126, 3131, 3132, 3136, 3144, 3588, 3631
Zero-point energy: 750 kJ/mol
Entropy at 298.15 K (vibrations below 60 cm^-1 counted as 60): 561.9 J/(mol K)
Rotational constants (GHz): 0.708, 0.178, 0.152

COS(=O)(=O)OC[C@H]1CO1, C4H8O5S:

18
COS(=O)(=O)OC[C@H]1CO1
C -1.3437 2.0851 0.3809
O 0.0342 1.9695 0.8052
S 1.0988 1.8140 -0.3330
O 0.8457 2.7371 -1.3716
O 2.3431 1.7336 0.3327
O 0.7266 0.4098 -0.9341
C 0.9775 -0.7317 -0.0812
C 0.0938 -1.8260 -0.5710
C -0.4848 -2.7730 0.3791
O -1.2732 -1.7183 -0.1775
H -1.6657 1.1508 -0.0730
H -1.8998 2.2779 1.2901
H -1.4423 2.9111 -0.3165
H 2.0319 -0.9915 -0.1549
H 0.7285 -0.4801 0.9488
H 0.2381 -2.1343 -1.5993
H -0.2644 -2.6672 1.4338
H -0.7443 -3.7669 0.0415

Harmonic vibrations (cm^-1): 20, 58, 96, 128, 144, 185, 254, 264, 344, 411, 440, 456, 542, 590, 606, 795, 806, 866, 887, 957, 990, 1036, 1058, 1104, 1166, 1166, 1191, 1193, 1209, 1238, 1285, 1300, 1379, 1457, 1475, 1483, 1498, 1504, 1516, 1538, 3068, 3072, 3119, 3133, 3161, 3163, 3190, 3217
Zero-point energy: 357 kJ/mol
Entropy at 298.15 K (vibrations below 60 cm^-1 counted as 60): 426.2 J/(mol K)
Rotational constants (GHz): 2.261, 0.755, 0.662

COc1nn[nH]c1NC(C)=O, C5H8N4O2:

19
COc1nn[nH]c1NC(C)=O
C -2.2461 -0.5629 2.6668
O -1.2447 -0.0414 1.7928
C -1.0841 -0.7490 0.6594
N -1.7771 -1.8480 0.3117
N -1.3471 -2.2662 -0.8589
N -0.3813 -1.4260 -1.2458
C -0.1766 -0.4578 -0.3312
N 0.7534 0.5674 -0.4210
C 1.5970 0.7329 -1.4807
C 2.5401 1.9006 -1.3901
O 1.5798 -0.0256 -2.4361
H -3.2153 -0.5728 2.1725
H -1.9942 -1.5764 2.9725
H -2.2617 0.1012 3.5235
H 0.1166 -1.5259 -2.1161
H 0.7887 1.2032 0.3561
H 3.5584 1.5239 -1.4518
H 2.4228 2.4765 -0.4754
H 2.3711 2.5464 -2.2482

Harmonic vibrations (cm^-1): 37, 56, 80, 106, 122, 182, 232, 300, 302, 358, 364, 478, 532, 605, 625, 638, 688, 710, 759, 837, 968, 1001, 1027, 1061, 1071, 1086, 1188, 1214, 1222, 1238, 1281, 1348, 1386, 1412, 1472, 1480, 1495, 1497, 1513, 1536, 1577, 1708, 1740, 3053, 3062, 3131, 3149, 3152, 3173, 3628, 3649
Zero-point energy: 386 kJ/mol
Entropy at 298.15 K (vibrations below 60 cm^-1 counted as 60): 436.1 J/(mol K)
Rotational constants (GHz): 2.231, 0.707, 0.540